**Bonds broken and formed, computed (isolated molecules, 298.15 K, bond dissociation enthalpies in kJ/mol, machine-learned potential, ±2 kJ/mol)**

CC(=O)OC(C)c1ccc(C)cc1 + chloromethane (CCl) -> ethane (CC) + CC(=O)OC(Cl)c1ccc(C)cc1; broken C-C in CC(=O)OC(C)c1ccc(C)cc1 326, C-Cl in chloromethane (CCl) 350; formed C-C in ethane (CC) 377, C-Cl in CC(=O)OC(Cl)c1ccc(C)cc1 295; ΔH 676 - 672 = 4 kJ/mol

N#Cc1ccnnn1 + hydrogen fluoride (F) -> N#Cc1nnncc1F + hydrogen ([H][H]); broken C-H in N#Cc1ccnnn1 472, F-H in hydrogen fluoride (F) 570; formed C-F in N#Cc1nnncc1F 510, H-H in hydrogen ([H][H]) 435; ΔH 1042 - 945 = 97 kJ/mol